Distorted molecules, calculated positions (nm), relaxed positions (nm), forces (kJ/mol/nm, ±9) and work on the way back, half of force times distance (kJ/mol). Atoms in the order of the SMILES, hydrogens last

COCN(C)/C=C/CCl

C1: at (-0.1361, 0.1604, -0.1355); relaxed (-0.1375, 0.1538, -0.1324); force (1504, -8984, 2278); work (32.1)
O2: at (-0.2302, 0.1063, -0.0329); relaxed (-0.2247, 0.1057, -0.0319); force (1231, 568, -1049); work (2.7)
C3: at (-0.2011, -0.0251, 0.0006); relaxed (-0.1976, -0.0276, 0.0048); force (613, -1473, -475); work (1.9)
N4: at (-0.0716, -0.0486, 0.0648); relaxed (-0.0716, -0.0475, 0.0703); force (-2073, 1998, 3812); work (11.6)
C5: at (-0.0459, 0.0226, 0.1991); relaxed (-0.0514, 0.0226, 0.1951); force (-3222, -2288, -1797); work (12.5)
C6: at (0.0372, -0.0793, 0.0001); relaxed (0.0388, -0.0792, -0.0051); force (328, -1484, -3820); work (10.1)
C7: at (0.1642, -0.0646, 0.0280); relaxed (0.1676, -0.0633, 0.0298); force (3025, 1203, 2264); work (8.0)
C8: at (0.2764, -0.1059, -0.0661); relaxed (0.2761, -0.1070, -0.0606); force (-485, -1372, 2020); work (6.4)
Cl9: at (0.3642, 0.0297, -0.1323); relaxed (0.3626, 0.0343, -0.1349); force (291, 659, -513); work (1.9)
H10: at (-0.0343, 0.1505, -0.1020); relaxed (-0.0344, 0.1600, -0.0970); force (369, 537, 575); work (4.0)
H11: at (-0.1359, 0.0901, -0.2198); relaxed (-0.1405, 0.0894, -0.2209); force (-545, 509, -288); work (1.2)
H12: at (-0.1667, 0.2471, -0.1500); relaxed (-0.1722, 0.2531, -0.1594); force (-2356, 7410, -1658); work (36.5)
H13: at (-0.2780, -0.0542, 0.0714); relaxed (-0.2782, -0.0545, 0.0727); force (-95, -18, 28); work (0.0)
H14: at (-0.2049, -0.0982, -0.0888); relaxed (-0.1999, -0.0926, -0.0833); force (89, 1138, 990); work (6.1)
H15: at (0.0150, -0.0374, 0.2608); relaxed (0.0139, -0.0357, 0.2598); force (652, -672, 537); work (-1.2)
H16: at (-0.0074, 0.1158, 0.1839); relaxed (-0.0065, 0.1212, 0.1800); force (1285, 2370, -477); work (7.9)
H17: at (-0.1451, 0.0360, 0.2434); relaxed (-0.1475, 0.0355, 0.2441); force (252, -128, 108); work (-0.2)
H18: at (0.0160, -0.1253, -0.0970); relaxed (0.0149, -0.1240, -0.1010); force (-18, 11, 20); work (0.0)
H19: at (0.1903, -0.0125, 0.1268); relaxed (0.1956, -0.0157, 0.1227); force (-10, -818, -1604); work (4.6)
H20: at (0.2327, -0.1689, -0.1414); relaxed (0.2384, -0.1657, -0.1438); force (-64, 93, -761); work (0.9)
H21: at (0.3541, -0.1710, -0.0174); relaxed (0.3541, -0.1627, -0.0096); force (-772, 743, -189); work (2.3)

Sum of the work: 149.3 kJ/mol. Energy above the relaxed shape: 142.8 kJ/mol

CC(=O)N[C@@H](CC#N)CC=O

C1: at (0.0012, -0.2426, 0.2153); relaxed (-0.0162, -0.2257, 0.2267); force (-2013, 6928, 3957); work (98.6)
C2: at (-0.0196, -0.1817, 0.0822); relaxed (-0.0294, -0.1805, 0.0836); force (3734, 1429, 5821); work (-13.4)
O3: at (-0.0715, -0.2408, 0.0037); relaxed (-0.0867, -0.2468, -0.0010); force (-6402, -7268, -8630); work (90.7)
N4: at (0.0281, -0.0656, 0.0458); relaxed (0.0271, -0.0596, 0.0550); force (5029, 2201, 11680); work (57.8)
C5: at (0.0101, -0.0096, -0.0665); relaxed (0.0053, 0.0014, -0.0744); force (-1587, 10914, -1823); work (71.0)
C6: at (-0.1289, 0.0570, -0.0680); relaxed (-0.1320, 0.0714, -0.0771); force (-2462, 4850, -2788); work (51.4)
C7: at (-0.1680, 0.1331, -0.2126); relaxed (-0.1583, 0.1334, -0.2067); force (2390, -7651, 12800); work (48.2)
N8: at (-0.1752, 0.1814, -0.3083); relaxed (-0.1730, 0.1827, -0.3103); force (-1077, 5650, -10805); work (13.3)
C9: at (0.1160, 0.0951, -0.1125); relaxed (0.1201, 0.0942, -0.1113); force (4125, -734, -541); work (8.5)
C10: at (0.1624, 0.2103, -0.0200); relaxed (0.1467, 0.2059, -0.0145); force (-12911, -9575, 6245); work (139.6)
O11: at (0.1052, 0.2287, 0.0926); relaxed (0.0950, 0.2159, 0.0944); force (1347, -624, -2722); work (-5.3)
H12: at (-0.0981, -0.1978, 0.2834); relaxed (-0.1118, -0.2106, 0.2768); force (2090, -1243, -1858); work (-0.2)
H13: at (-0.0061, -0.3424, 0.2321); relaxed (0.0055, -0.3322, 0.2277); force (378, -2687, -204); work (-11.1)
H14: at (0.0733, -0.1788, 0.2739); relaxed (0.0610, -0.1718, 0.2810); force (90, -1447, -418); work (-7.1)
H15: at (0.0575, -0.0042, 0.1325); relaxed (0.0529, 0.0017, 0.1306); force (-614, -1170, -2562); work (0.4)
H16: at (-0.0048, -0.0746, -0.1304); relaxed (0.0019, -0.0800, -0.1465); force (-456, -6070, -6462); work (66.9)
H17: at (-0.2108, -0.0131, -0.0588); relaxed (-0.2088, -0.0032, -0.0569); force (15, -115, 553); work (0.0)
H18: at (-0.1478, 0.1597, -0.0141); relaxed (-0.1365, 0.1480, 0.0003); force (738, -2460, 274); work (20.5)
H19: at (0.1119, 0.1453, -0.2138); relaxed (0.1034, 0.1382, -0.2099); force (-796, -990, 823); work (8.5)
H20: at (0.2165, 0.0275, -0.1255); relaxed (0.2131, 0.0369, -0.1194); force (-1851, 1513, 249); work (11.0)
H21: at (0.2262, 0.2673, -0.0366); relaxed (0.2202, 0.2810, -0.0479); force (10232, 8547, -3587); work (48.1)

Sum of the work: 697.5 kJ/mol. Energy above the relaxed shape: 660.9 kJ/mol